Deprotonation enthalpies, computed (gas phase, 298.15 K, ±1.9 kJ/mol)

CC(C)C=CB(O)O

ion formed: atom, deprotonation enthalpy (kJ/mol)
- CC(C)C=CB([O-])O: O, 1489.7

OCc1csc(Br)n1

- [O-]Cc1csc(Br)n1: O, 1520.1